Tautomers, calculated (isolated molecules, 298.15 K, from a machine-learned potential, ±0.3 kcal/mol):

{"tautomer_a": "O=CCPO", "tautomer_b": "OC=CPO", "delta_h_a_to_b_kcal_per_mol": 7.4, "delta_g_a_to_b_kcal_per_mol": 7.6}
{"tautomer_a": "[C-]#[N+]CC(=O)O", "tautomer_b": "[C-]#[N+]C=C(O)O", "delta_h_a_to_b_kcal_per_mol": 17.7, "delta_g_a_to_b_kcal_per_mol": 18.0}
{"tautomer_a": "[C-]#[N+]CC(=O)OC", "tautomer_b": "[C-]#[N+]C=C(O)OC", "delta_h_a_to_b_kcal_per_mol": 19.3, "delta_g_a_to_b_kcal_per_mol": 20.2}
{"tautomer_a": "[C-]#[N+]CNC(C)=O", "tautomer_b": "[C-]#[N+]CNC(=C)O", "delta_h_a_to_b_kcal_per_mol": 23.0, "delta_g_a_to_b_kcal_per_mol": 24.1}
{"tautomer_a": "[C-]#[N+]CNC(C)=O", "tautomer_b": "[C-]#[N+]CN=C(C)O", "delta_h_a_to_b_kcal_per_mol": 11.8, "delta_g_a_to_b_kcal_per_mol": 12.7}
{"tautomer_a": "[C-]#[N+]COC(C)=O", "tautomer_b": "[C-]#[N+]COC(=C)O", "delta_h_a_to_b_kcal_per_mol": 26.1, "delta_g_a_to_b_kcal_per_mol": 26.7}
{"tautomer_a": "[C-]#[N+]C[N+](=O)[O-]", "tautomer_b": "[C-]#[N+]C=[N+]([O-])O", "delta_h_a_to_b_kcal_per_mol": 8.2, "delta_g_a_to_b_kcal_per_mol": 8.5}
{"tautomer_a": "CC(=O)C[SiH2]F", "tautomer_b": "CC(O)=C[SiH2]F", "delta_h_a_to_b_kcal_per_mol": 7.9, "delta_g_a_to_b_kcal_per_mol": 8.6}
{"tautomer_a": "CC(=O)C[SiH2]F", "tautomer_b": "C=C(O)C[SiH2]F", "delta_h_a_to_b_kcal_per_mol": 12.5, "delta_g_a_to_b_kcal_per_mol": 12.9}
{"tautomer_a": "CC(=O)NC[SiH2]S", "tautomer_b": "CC(O)=NC[SiH2]S", "delta_h_a_to_b_kcal_per_mol": 13.1, "delta_g_a_to_b_kcal_per_mol": 12.8}
{"tautomer_a": "CC(=O)NC[SiH2]S", "tautomer_b": "C=C(O)NC[SiH2]S", "delta_h_a_to_b_kcal_per_mol": 25.2, "delta_g_a_to_b_kcal_per_mol": 25.5}